Distorted molecules, calculated positions (Å), displacements from the relaxed shape (Å), forces (eV/Å, ±0.009) and work on the way back, half of force times distance (eV). Atoms in the order of the SMILES, hydrogens last

C=CC[C@H]1N[C@H]1P(C)C

atom x y z dx dy dz Fx Fy Fz work
C1 1.226 -1.963 2.030 0.086 -0.095 -0.030 -1.694 -0.910 0.696 0.040
C2 1.588 -0.704 1.854 -0.099 -0.028 0.020 1.568 0.253 -2.856 0.110
C3 1.964 -0.158 0.457 -0.078 -0.005 -0.018 4.492 3.311 2.851 0.209
C4 1.331 1.172 0.156 0.013 0.036 -0.018 1.063 -1.133 0.590 0.019
N5 1.111 1.536 -1.241 -0.092 -0.086 -0.038 2.314 2.079 -1.117 0.175
C6 0.053 1.126 -0.469 0.068 -0.045 0.009 -4.841 1.856 1.597 0.199
P7 -0.757 -0.369 -0.959 0.105 -0.026 0.076 -3.329 0.094 -1.196 0.221
C8 -2.189 -0.451 0.340 -0.123 0.068 0.000 3.656 -11.743 -4.739 0.624
C9 -1.947 0.567 -2.404 0.011 0.143 -0.110 1.709 -5.487 2.126 0.500
H10 0.919 -2.198 3.077 0.021 -0.004 0.015 0.415 -0.450 -1.097 0.003
H11 0.964 -2.655 1.183 0.039 -0.107 -0.063 0.508 0.757 1.090 0.065
H12 1.817 -0.082 2.677 -0.070 -0.066 0.005 -0.098 0.657 0.795 0.016
H13 3.279 0.175 0.332 0.161 0.135 -0.092 -3.504 -1.357 0.817 0.411
H14 1.841 -0.834 -0.294 0.035 0.067 -0.011 -0.611 -1.915 -1.929 0.064
H15 1.485 1.995 0.849 -0.035 0.060 -0.030 0.364 -0.144 -0.257 0.007
H16 1.370 0.828 -1.887 -0.124 -0.047 -0.056 0.707 -0.781 -0.461 0.013
H17 -0.594 2.013 -0.187 0.073 0.013 0.027 0.188 -1.172 -0.351 0.005
H18 -2.397 0.387 0.620 0.184 -0.034 0.072 -4.055 9.504 2.262 0.453
H19 -2.851 -1.419 0.032 -0.045 -0.145 -0.043 0.836 3.153 0.729 0.263
H20 -1.645 -0.798 1.170 -0.102 0.050 -0.067 0.777 -1.002 1.330 0.109
H21 -1.300 0.706 -3.184 0.058 -0.069 -0.051 1.241 1.519 -1.838 -0.030
H22 -2.576 -0.278 -2.654 0.083 0.045 0.013 -0.321 -0.102 -0.215 0.017
H23 -2.476 1.202 -1.835 0.043 -0.062 0.048 -1.386 3.012 1.173 0.095

Sum of the work: 3.589 eV. Energy above the relaxed shape: 3.906 eV

O=C(/C=C/c1ccc([N+](=O)[O-])cc1)OCS

atom x y z dx dy dz Fx Fy Fz work
O1 3.125 -0.066 -1.520 0.057 0.040 0.050 -2.968 -3.815 2.395 0.101
C2 2.379 -1.018 -1.051 -0.003 -0.002 0.120 1.827 2.819 -3.468 0.214
C3 0.951 -0.813 -0.479 -0.134 0.064 0.002 6.223 -1.027 -1.513 0.451
C4 0.579 0.354 -0.080 -0.014 0.007 0.170 2.365 3.036 -3.329 0.289
C5 -0.654 0.672 0.357 0.011 0.002 -0.065 -6.088 2.033 3.975 0.161
C6 -0.953 2.072 0.613 0.014 0.057 -0.036 -0.868 -4.320 -0.009 0.129
C7 -2.118 2.380 1.270 0.021 -0.009 -0.020 0.182 -2.497 -0.046 -0.014
C8 -3.004 1.449 1.753 0.006 0.056 0.056 -1.522 -4.363 -1.078 0.157
N9 -4.339 1.739 2.473 -0.085 -0.035 0.095 5.833 -1.713 -2.801 0.351
O10 -4.383 2.866 2.646 0.078 -0.101 0.096 -1.876 7.741 1.770 0.379
O11 -5.079 0.916 2.818 -0.076 0.039 0.089 -2.655 -3.633 0.934 -0.072
C12 -2.867 0.081 1.421 -0.119 0.035 -0.065 5.273 4.786 -1.557 0.179
C13 -1.656 -0.278 0.821 -0.083 0.031 -0.025 0.388 2.806 -0.573 -0.035
O14 2.710 -2.361 -1.310 -0.009 -0.047 -0.011 -2.406 2.405 1.378 0.053
C15 3.911 -2.538 -2.006 -0.052 0.005 -0.041 2.945 1.081 5.818 0.193
S16 3.942 -2.432 -3.619 0.064 -0.059 0.133 -0.425 2.100 -5.531 0.443
H17 0.651 -1.729 -0.243 0.062 0.059 -0.060 -2.357 -3.386 1.082 0.205
H18 1.104 1.245 -0.551 -0.085 0.058 0.040 0.090 -1.251 1.084 0.018
H19 -0.228 2.728 0.292 0.043 -0.048 -0.030 1.106 1.836 -0.453 0.013
H20 -2.368 3.301 1.485 0.015 -0.122 0.010 -0.889 4.872 0.893 0.299
H21 -3.407 -0.632 1.786 0.051 0.061 -0.033 -3.669 -3.847 1.946 0.243
H22 -1.465 -1.277 0.688 -0.100 0.078 0.014 0.438 -2.271 -0.342 0.113
H23 4.205 -3.552 -1.737 -0.008 0.025 0.021 0.204 0.059 0.041 0.000
H24 4.669 -1.765 -1.537 -0.048 0.109 0.026 -1.258 -1.728 -0.747 0.074
H25 3.873 -1.018 -3.729 -0.027 0.019 0.025 0.105 -1.722 0.129 0.016

Sum of the work: 3.963 eV. Energy above the relaxed shape: 3.955 eV

COP(=O)(OC)[C@H]1C[C@@H](CN)CO1

atom x y z dx dy dz Fx Fy Fz work
C1 0.232 -0.971 3.867 0.000 0.000 0.000 0.042 0.005 0.133 0.000
O2 -0.470 -0.883 2.620 0.000 0.000 0.000 0.114 0.081 -0.125 0.000
P3 0.346 -1.011 1.277 0.000 0.000 0.000 4.407 2.978 -0.430 0.000
O4 1.663 -0.094 1.132 0.120 0.082 -0.011 -4.804 -3.364 0.539 0.429
O5 0.631 -2.567 1.209 0.000 0.000 0.000 0.061 0.234 0.012 0.000
C6 1.662 -3.057 0.336 0.000 0.000 0.000 0.110 -0.034 -0.054 0.000
C7 -0.939 -0.666 0.054 0.000 0.000 0.000 0.116 0.159 -0.177 0.000
C8 -1.302 0.829 -0.013 0.000 0.000 0.000 0.002 0.001 0.023 0.000
C9 -1.027 1.206 -1.473 0.000 0.000 0.000 0.008 0.008 -0.006 0.000
C10 -0.570 2.641 -1.642 0.000 0.000 0.000 0.025 0.015 0.025 0.000
N11 -0.329 2.941 -3.053 0.000 0.000 0.000 -0.014 0.021 -0.012 0.000
C12 0.024 0.178 -1.860 0.000 0.000 0.000 0.036 0.036 -0.043 0.000
O13 -0.393 -1.028 -1.222 0.000 0.000 0.000 -0.041 -0.040 0.082 0.000
H14 -0.481 -0.710 4.641 0.000 0.000 0.000 0.002 -0.003 -0.019 0.000
H15 0.590 -1.987 4.021 0.000 0.000 0.000 -0.003 0.002 -0.013 0.000
H16 1.068 -0.275 3.876 0.000 0.000 0.000 0.000 -0.001 -0.027 0.000
H17 1.920 -4.048 0.692 0.000 0.000 0.000 -0.012 -0.016 0.009 0.000
H18 1.283 -3.106 -0.681 0.000 0.000 0.000 -0.013 0.005 -0.003 0.000
H19 2.529 -2.402 0.381 0.000 0.000 0.000 -0.022 0.014 0.008 0.000
H20 -1.801 -1.306 0.238 0.000 0.000 0.000 0.029 -0.036 0.057 0.000
H21 -0.656 1.411 0.647 0.000 0.000 0.000 0.000 -0.008 -0.010 0.000
H22 -2.335 1.003 0.278 0.000 0.000 0.000 -0.015 -0.004 0.000 0.000
H23 -1.918 1.040 -2.080 0.000 0.000 0.000 0.000 -0.001 -0.002 0.000
H24 -1.352 3.313 -1.287 0.000 0.000 0.000 -0.010 -0.002 -0.001 0.000
H25 0.308 2.802 -1.003 0.000 0.000 0.000 -0.006 -0.011 -0.007 0.000
H26 0.492 2.451 -3.380 0.000 0.000 0.000 0.016 -0.007 -0.004 0.000
H27 -0.137 3.927 -3.175 0.000 0.000 0.000 -0.007 -0.022 0.009 0.000
H28 0.075 -0.028 -2.928 0.000 0.000 0.000 -0.011 -0.002 0.023 0.000
H29 1.010 0.478 -1.488 0.000 0.000 0.000 -0.009 -0.010 0.016 0.000

Sum of the work: 0.429 eV. Energy above the relaxed shape: 0.503 eV

COC[C@H]1CC[C@H](c2ccncc2)C1

atom x y z dx dy dz Fx Fy Fz work
C1 3.983 0.302 -0.652 -0.041 -0.024 -0.028 1.894 2.735 0.118 0.073
O2 2.732 -0.003 -0.246 0.024 -0.006 -0.005 -2.061 -1.077 0.688 0.023
C3 2.463 -1.427 -0.330 -0.006 -0.040 -0.014 -1.105 1.971 -1.738 0.024
C4 1.045 -1.664 0.133 -0.005 0.006 0.001 0.297 -0.723 1.164 0.002
C5 0.851 -1.303 1.648 0.035 -0.027 0.037 -2.726 1.033 -2.241 0.103
C6 -0.540 -0.468 1.670 -0.040 0.031 0.048 2.995 -1.404 -2.479 0.141
C7 -0.425 0.221 0.264 0.056 -0.009 -0.012 -2.621 1.426 1.518 0.089
C8 -1.771 0.872 -0.143 0.010 -0.001 -0.033 1.748 -1.101 0.246 -0.005
C9 -2.959 0.171 -0.332 -0.006 0.036 -0.053 1.857 -4.987 1.716 0.141
C10 -4.087 0.763 -0.654 0.041 -0.024 -0.029 -2.699 2.481 -1.331 0.066
N11 -4.172 2.107 -0.912 0.051 0.000 -0.100 -1.662 -2.314 0.649 0.075
C12 -3.100 2.729 -0.610 0.001 -0.081 0.040 0.632 4.123 -1.399 0.195
C13 -1.860 2.209 -0.311 0.017 -0.038 -0.006 0.656 1.275 0.567 0.020
C14 0.033 -0.853 -0.610 0.026 0.015 0.068 -1.292 -1.333 -2.981 0.128
H15 4.753 -0.167 -0.058 -0.002 -0.027 -0.103 0.371 -0.081 0.646 0.033
H16 4.188 -0.014 -1.635 -0.041 -0.010 0.012 0.059 -0.425 -1.620 0.009
H17 4.158 1.456 -0.646 0.033 0.051 -0.077 -0.484 -2.026 0.223 0.068
H18 2.653 -1.732 -1.380 0.033 -0.003 -0.032 -0.376 0.034 0.328 0.012
H19 3.139 -1.938 0.255 -0.046 -0.016 -0.067 1.654 -1.177 1.560 0.081
H20 0.815 -2.723 0.045 -0.071 0.017 0.052 0.200 -0.176 -0.293 0.016
H21 1.617 -0.649 1.903 -0.008 -0.028 -0.033 1.358 0.987 0.909 0.034
H22 0.790 -2.166 2.229 -0.012 -0.024 -0.042 0.176 -1.239 1.168 0.011
H23 -1.364 -1.140 1.638 -0.013 0.044 -0.011 -0.718 -0.584 0.076 0.009
H24 -0.580 0.125 2.518 0.013 -0.055 0.050 -0.254 1.444 1.367 0.007
H25 0.281 1.027 0.246 -0.009 0.024 -0.073 0.606 0.368 0.428 0.014
H26 -3.000 -0.987 -0.097 -0.040 -0.048 0.048 0.212 2.425 -0.595 0.077
H27 -5.046 0.313 -0.750 -0.003 0.090 0.006 -0.298 -0.931 -0.088 0.042
H28 -3.225 3.820 -0.798 -0.041 -0.059 0.007 0.612 -0.620 0.427 -0.007
H29 -1.047 2.928 -0.168 -0.040 0.050 0.022 -0.110 -0.572 -0.007 0.012
H30 -0.883 -1.468 -0.925 -0.050 0.041 0.025 1.270 0.508 0.531 0.015
H31 0.442 -0.478 -1.568 0.020 -0.021 0.030 -0.190 -0.040 0.439 -0.005

Sum of the work: 1.501 eV. Energy above the relaxed shape: 1.509 eV